## Calculated binding of pairs of molecules (isolated molecules, best geometry found, against the relaxed molecules far apart, machine-learned potential, ±0.4 kJ/mol)

pair,interaction energy (kJ/mol)
C=CCCO[SiH3] with c1ccoc1,-14.0
SCCl with Cl,-15.5
N=C=NCBr with FC(F)F,-16.0
CSCC(=N)O with C1CCOC1,-19.1
Fc1ccccc1 with c1ccc2[nH]ccc2c1,-21.9
OCCO with BrBr,-24.8
[C-]#[N+]CCC#C with CC#N,-25.3
C[C@@](O)(S)C#N with NC=O,-62.2